# Electron affinities of radicals (computed, gas phase, 298.15 K, from a machine-learned potential, ±0.02 eV)

radical: anion | electron affinity (eV)
C1CNCC[N]1: C1CNCC[N-]1 | 0.731
[CH2]C(=O)CN(OC)C(=O)O: [CH2-]C(=O)CN(OC)C(=O)O | 2.263
CC#CCC(=O)SCC[O]: CC#CCC(=O)SCC[O-] | 2.287
N#Cc1ccc(CC[CH]C=O)cc1: N#Cc1ccc(CC[CH-]C=O)cc1 | 2.304
CC#C[CH]C(=O)SCCO: CC#C[CH-]C(=O)SCCO | 2.480
CON(CC(C)=O)C([O])=O: CON(CC(C)=O)C(=O)[O-] | 4.019